## Bond lengths and angles, computed (isolated molecules, atoms numbered as in the SMILES, hydrogens last)

### NC[C@@H]1CC[C@@]2(CN)CC[C@@H](Cc3cnn[nH]3)N[C@@H]2C1

bond: length (Å)
- N1-C2: 1.462
- C2-C3: 1.521
- C3-C4: 1.529
- C4-C5: 1.529
- C5-C6: 1.538
- C6-C7: 1.540
- C7-N8: 1.471
- C6-C9: 1.535
- C9-C10: 1.530
- C10-C11: 1.536
- C11-C12: 1.533
- C12-C13: 1.492
- C13:C14: 1.374
- C14:N15: 1.361
- N15:N16: 1.304
- N16:N17: 1.339
- C11-N18: 1.474
- N18-C19: 1.465
- C19-C20: 1.520
- C20-C3: 1.529
- C19-C6: 1.540
- N17:C13: 1.349

angle: value (degrees)
- N1-C2-C3: 111.4
- C2-C3-C4: 111.7
- C2-C3-C20: 110.7
- C4-C3-C20: 111.4
- C3-C4-C5: 112.5
- C4-C5-C6: 113.7
- C5-C6-C7: 106.8
- C5-C6-C9: 109.0
- C5-C6-C19: 107.0
- C7-C6-C9: 112.1
- C7-C6-C19: 114.3
- C9-C6-C19: 107.4
- C6-C7-N8: 116.4
- C6-C9-C10: 114.0

### NC[C@@H]1CC[C@@]2(CN)CC[C@@H](Cc3cnn[nH]3)N[C@H]2C1

bond: length (Å)
- N1-C2: 1.457
- C2-C3: 1.529
- C3-C4: 1.526
- C4-C5: 1.527
- C5-C6: 1.535
- C6-C7: 1.536
- C7-N8: 1.464
- C6-C9: 1.536
- C9-C10: 1.523
- C10-C11: 1.522
- C11-C12: 1.526
- C12-C13: 1.492
- C13:C14: 1.374
- C14:N15: 1.362
- N15:N16: 1.304
- N16:N17: 1.340
- C11-N18: 1.468
- N18-C19: 1.470
- C19-C20: 1.528
- C20-C3: 1.528
- C19-C6: 1.546
- N17:C13: 1.350

angle: value (degrees)
- N1-C2-C3: 116.9
- C2-C3-C4: 112.3
- C2-C3-C20: 109.9
- C4-C3-C20: 110.1
- C3-C4-C5: 111.6
- C4-C5-C6: 113.2
- C5-C6-C7: 110.5
- C5-C6-C9: 110.6
- C5-C6-C19: 109.5
- C7-C6-C9: 107.9
- C7-C6-C19: 109.0
- C9-C6-C19: 109.4
- C6-C7-N8: 111.7
- C6-C9-C10: 113.8

### NC[C@@H]1CC[C@]2(CN)CC[C@@H](Cc3cnn[nH]3)N[C@@H]2C1

bond: length (Å)
- N1-C2: 1.465
- C2-C3: 1.525
- C3-C4: 1.524
- C4-C5: 1.524
- C5-C6: 1.536
- C6-C7: 1.546
- C7-N8: 1.455
- C6-C9: 1.533
- C9-C10: 1.525
- C10-C11: 1.522
- C11-C12: 1.529
- C12-C13: 1.492
- C13:C14: 1.373
- C14:N15: 1.362
- N15:N16: 1.303
- N16:N17: 1.341
- C11-N18: 1.470
- N18-C19: 1.475
- C19-C20: 1.531
- C20-C3: 1.523
- C19-C6: 1.540
- N17:C13: 1.351

angle: value (degrees)
- N1-C2-C3: 111.7
- C2-C3-C4: 112.4
- C2-C3-C20: 112.0
- C4-C3-C20: 109.1
- C3-C4-C5: 110.8
- C4-C5-C6: 114.7
- C5-C6-C7: 108.1
- C5-C6-C9: 110.7
- C5-C6-C19: 109.4
- C7-C6-C9: 111.0
- C7-C6-C19: 108.1
- C9-C6-C19: 109.5
- C6-C7-N8: 117.7
- C6-C9-C10: 112.1

### NC[C@@H]1CC[C@@]2(N[C@@H]3CCCCN3)c3nc[nH]c3C[C@H]2O1

bond: length (Å)
- N1-C2: 1.459
- C2-C3: 1.515
- C3-C4: 1.540
- C4-C5: 1.522
- C5-C6: 1.531
- C6-N7: 1.470
- N7-C8: 1.454
- C8-C9: 1.526
- C9-C10: 1.527
- C10-C11: 1.525
- C11-C12: 1.526
- C12-N13: 1.459
- C6-C14: 1.494
- C14:N15: 1.374
- N15:C16: 1.315
- C16:N17: 1.372
- N17:C18: 1.372
- C18-C19: 1.484
- C19-C20: 1.568
- C20-O21: 1.416
- O21-C3: 1.428
- C20-C6: 1.579
- N13-C8: 1.457
- C18:C14: 1.352

angle: value (degrees)
- N1-C2-C3: 109.8
- C2-C3-C4: 112.9
- C2-C3-O21: 104.9
- C4-C3-O21: 112.1
- C3-C4-C5: 111.1
- C4-C5-C6: 110.6
- C5-C6-N7: 114.9
- C5-C6-C14: 111.7
- C5-C6-C20: 109.6
- N7-C6-C14: 108.3
- N7-C6-C20: 110.6
- C14-C6-C20: 100.8
- C6-N7-C8: 118.4
- N7-C8-C9: 112.6

### NC[C@@H]1CC[C@@]2(N[C@H]3CCCCN3)c3nc[nH]c3C[C@@H]2O1

bond: length (Å)
- N1-C2: 1.454
- C2-C3: 1.523
- C3-C4: 1.532
- C4-C5: 1.535
- C5-C6: 1.526
- C6-N7: 1.471
- N7-C8: 1.451
- C8-C9: 1.523
- C9-C10: 1.526
- C10-C11: 1.525
- C11-C12: 1.525
- C12-N13: 1.461
- C6-C14: 1.502
- C14:N15: 1.374
- N15:C16: 1.316
- C16:N17: 1.372
- N17:C18: 1.368
- C18-C19: 1.496
- C19-C20: 1.539
- C20-O21: 1.403
- O21-C3: 1.437
- C20-C6: 1.554
- N13-C8: 1.460
- C18:C14: 1.361

angle: value (degrees)
- N1-C2-C3: 116.1
- C2-C3-C4: 113.1
- C2-C3-O21: 106.1
- C4-C3-O21: 113.1
- C3-C4-C5: 113.6
- C4-C5-C6: 107.5
- C5-C6-N7: 113.7
- C5-C6-C14: 120.7
- C5-C6-C20: 105.6
- N7-C6-C14: 110.8
- N7-C6-C20: 106.2
- C14-C6-C20: 97.2
- C6-N7-C8: 118.0
- N7-C8-C9: 112.3

### NC[C@@H]1CC[C@]2(N[C@@H]3CCCCN3)c3nc[nH]c3C[C@@H]2O1

bond: length (Å)
- N1-C2: 1.455
- C2-C3: 1.516
- C3-C4: 1.532
- C4-C5: 1.526
- C5-C6: 1.532
- C6-N7: 1.469
- N7-C8: 1.458
- C8-C9: 1.524
- C9-C10: 1.528
- C10-C11: 1.525
- C11-C12: 1.527
- C12-N13: 1.462
- C6-C14: 1.504
- C14:N15: 1.379
- N15:C16: 1.316
- C16:N17: 1.369
- N17:C18: 1.371
- C18-C19: 1.484
- C19-C20: 1.550
- C20-O21: 1.408
- O21-C3: 1.429
- C20-C6: 1.587
- N13-C8: 1.468
- C18:C14: 1.354

angle: value (degrees)
- N1-C2-C3: 115.7
- C2-C3-C4: 112.7
- C2-C3-O21: 106.6
- C4-C3-O21: 109.8
- C3-C4-C5: 110.3
- C4-C5-C6: 110.7
- C5-C6-N7: 111.6
- C5-C6-C14: 112.2
- C5-C6-C20: 106.1
- N7-C6-C14: 118.3
- N7-C6-C20: 107.0
- C14-C6-C20: 100.1
- C6-N7-C8: 122.1
- N7-C8-C9: 114.8